Distorted molecules: calculated positions (Å) and forces (meV/Å, ±9); atoms in the order of the SMILES, hydrogens last

COCCC(=O)SCCCO

Energy above the relaxed shape: 481 meV

atom x y z Fx Fy Fz
C1 -0.754 -3.037 -2.778 746 794 -1975
O2 -0.204 -2.550 -1.613 -1300 -827 1859
C3 0.950 -1.859 -1.764 1819 1079 1164
C4 1.399 -1.292 -0.375 -1447 644 -1298
C5 0.392 -0.235 0.071 349 -1306 1043
O6 -0.012 0.613 -0.661 -493 1309 -1032
S7 -0.142 -0.405 1.756 833 -955 -152
C8 -1.242 0.945 1.944 -408 903 1205
C9 -0.620 2.226 2.509 384 -12 411
C10 0.308 2.915 1.538 3087 -1803 711
O11 -0.265 3.311 0.371 -1093 -523 -2213
H12 -1.670 -3.582 -2.598 -16 39 248
H13 -0.017 -3.674 -3.308 -407 -21 178
H14 -0.931 -2.160 -3.451 -263 -727 204
H15 0.832 -1.016 -2.430 -21 310 -477
H16 1.776 -2.484 -2.095 99 -260 -406
H17 2.338 -0.765 -0.478 350 -155 9
H18 1.428 -2.076 0.339 343 -705 664
H19 -1.716 1.132 1.012 -334 216 -944
H20 -2.037 0.632 2.623 116 -245 -13
H21 -0.064 2.033 3.461 -509 21 -725
H22 -1.424 2.926 2.716 -248 38 200
H23 0.797 3.776 1.997 -281 78 106
H24 1.208 2.191 1.310 -1383 1038 460
H25 -0.348 2.511 -0.212 78 1071 771

NC[C@H](N=O)C(N)=O

Energy above the relaxed shape: 276 meV

atom x y z Fx Fy Fz
N1 -1.351 1.644 0.599 -2311 483 -3026
C2 -0.328 0.799 1.010 1467 -1581 333
C3 -0.175 -0.576 0.271 -3 173 42
N4 0.916 -1.350 0.925 -674 -375 768
O5 0.500 -2.070 1.824 404 663 -803
C6 0.158 -0.325 -1.172 -1047 148 -1794
N7 1.443 -0.485 -1.536 1056 -396 705
O8 -0.699 0.027 -2.010 1000 -355 1652
H9 -1.315 1.728 -0.471 26 96 1955
H10 -2.271 1.178 0.723 829 476 146
H11 -0.437 0.558 2.044 -186 -208 833
H12 0.630 1.267 0.922 594 611 -117
H13 -1.104 -1.119 0.365 -256 -217 -70
H14 1.676 -0.358 -2.495 -96 142 -458
H15 2.167 -0.887 -0.937 -804 340 -168